## Bonds broken and formed (calculated, isolated molecules, 298.15 K, bond dissociation enthalpies in kJ/mol, machine-learned potential, ±2 kJ/mol)

C=CCC(C)(C)C=O + C → CC(C)(C)C=O + C=CC: ΔH 8.7 kJ/mol
  broken: C-C in C=CCC(C)(C)C=O 255.8, C-H in C 438.0
  formed: C-C in CC(C)(C)C=O 319.5, C-H in C=CC 365.6

CCC1CN1CCl + O → CCO + ClCN1CC1: ΔH 67.0 kJ/mol
  broken: C-C in CCC1CN1CCl 404.2, O-H in O 496.4
  formed: C-O in CCO 392.7, C-H in ClCN1CC1 440.9